Molecules in contact (calculated, isolated molecules, best geometry found, against the relaxed molecules far apart, from a machine-learned potential, ±0.004 eV)

pair: interaction energy (eV); closest contact
C#C[S@@](C)=O with c1cc[nH]c1: -0.380; O···H 1.96 Å
CO/C=C/CS with OC=O: -0.340; S···H 2.29 Å
O[C@@H](S)CBr with Fc1ccccc1: -0.208; H···F 2.69 Å
O=c1cccc[nH]1 with NC(N)=O: -0.763; H···O 1.75 Å

19
C#C[S@@](C)=O and c1cc[nH]c1, interaction energy -0.380 eV
C -2.354 -0.713 2.438
C -2.252 -0.973 1.263
S -2.201 -1.522 -0.377
C -1.907 0.099 -1.097
O -0.973 -2.328 -0.564
H -2.430 -0.471 3.470
H -0.979 0.511 -0.709
H -2.758 0.733 -0.856
H -1.844 -0.061 -2.171
C 2.407 1.269 -0.764
C 1.993 1.393 0.590
C 1.297 0.250 0.908
N 1.287 -0.561 -0.193
C 1.947 0.055 -1.219
H 2.980 1.979 -1.334
H 2.192 2.216 1.254
H 0.816 -0.054 1.820
H 0.735 -1.404 -0.280
H 2.043 -0.419 -2.180

19
CO/C=C/CS and OC=O, interaction energy -0.340 eV
C -1.976 1.757 1.822
O -0.621 1.362 1.925
C -0.259 0.302 1.175
C -1.039 -0.427 0.366
C -0.466 -1.571 -0.399
S -0.476 -1.133 -2.179
H -2.093 2.621 2.466
H -2.222 2.025 0.793
H -2.639 0.955 2.153
H 0.792 0.078 1.294
H -2.087 -0.203 0.228
H -1.067 -2.470 -0.283
H 0.559 -1.766 -0.097
H -0.050 -2.311 -2.653
O 2.361 0.490 -2.150
C 3.053 0.178 -1.063
O 2.712 -0.603 -0.211
H 1.521 -0.018 -2.150
H 3.995 0.734 -1.036

22
O[C@@H](S)CBr and Fc1ccccc1, interaction energy -0.208 eV
O -0.885 -2.782 0.531
C 0.000 -1.754 0.181
S 1.488 -1.734 1.243
C 0.405 -1.948 -1.258
Br -1.124 -1.785 -2.451
H -1.110 -2.676 1.458
H -0.442 -0.765 0.320
H 1.808 -3.013 1.007
H 1.116 -1.190 -1.567
H 0.808 -2.944 -1.414
F 1.357 1.453 -2.025
C 0.590 1.598 -0.930
C 1.207 1.651 0.307
C 0.407 1.780 1.438
C -0.978 1.850 1.316
C -1.568 1.794 0.057
C -0.782 1.666 -1.085
H 2.282 1.584 0.373
H 0.869 1.821 2.414
H -1.594 1.950 2.198
H -2.642 1.843 -0.041
H -1.214 1.602 -2.072